Enthalpies of homolysis (calculated, isolated molecules, 298.15 K, from a machine-learned potential, ±0.6 kcal/mol)

CSc1cccc(C(=O)NCF)c1

| bond | radicals formed | enthalpy of homolysis (kcal/mol) |
| --- | --- | --- |
| C-H | CSc1cc[c]c(C(=O)NCF)c1 + hydrogen atom ([H]) | 113.6 |
| C-H | CSc1[c]ccc(C(=O)NCF)c1 + hydrogen atom ([H]) | 113.5 |
| C-H | CSc1c[c]cc(C(=O)NCF)c1 + hydrogen atom ([H]) | 112.9 |
| C-H | CSc1[c]c(C(=O)NCF)ccc1 + hydrogen atom ([H]) | 112.1 |
| C-F | [CH2]NC(=O)c1cccc(SC)c1 + fluorine atom ([F]) | 106.5 |
| N-H | CSc1cccc(C(=O)[N]CF)c1 + hydrogen atom ([H]) | 106.0 |
| C-C | CSc1c[c]ccc1 + O=[C]NCF | 99.9 |
| C-N | CSc1cccc(C([NH])=O)c1 + [CH2]F | 97.3 |
| C-H | CSc1cccc(C(=O)N[CH]F)c1 + hydrogen atom ([H]) | 96.5 |
| C-H | [CH2]Sc1cccc(C(=O)NCF)c1 + hydrogen atom ([H]) | 94.9 |
| C-N | CSc1cccc([C]=O)c1 + [NH]CF | 93.1 |
| C-S | C[S] + O=C(NCF)c1c[c]ccc1 | 85.2 |
| C-S | methyl radical ([CH3]) + O=C(NCF)c1cccc([S])c1 | 68.9 |

CSc1cccc(C(=O)NCN(C)C)c1

| bond | radicals formed | enthalpy of homolysis (kcal/mol) |
| --- | --- | --- |
| C-H | CSc1[c]ccc(C(=O)NCN(C)C)c1 + hydrogen atom ([H]) | 113.5 |
| C-H | CSc1c[c]cc(C(=O)NCN(C)C)c1 + hydrogen atom ([H]) | 112.8 |
| C-H | CSc1cc[c]c(C(=O)NCN(C)C)c1 + hydrogen atom ([H]) | 111.2 |
| C-H | CSc1[c]c(C(=O)NCN(C)C)ccc1 + hydrogen atom ([H]) | 110.0 |
| N-H | CSc1cccc(C(=O)[N]CN(C)C)c1 + hydrogen atom ([H]) | 105.6 |
| C-C | CSc1c[c]ccc1 + CN(C)CN[C]=O | 100.1 |
| C-N | CSc1cccc([C]=O)c1 + CN(C)C[NH] | 96.2 |
| C-H | [CH2]Sc1cccc(C(=O)NCN(C)C)c1 + hydrogen atom ([H]) | 93.8 |
| C-H | CSc1cccc(C(=O)N[CH]N(C)C)c1 + hydrogen atom ([H]) | 92.4 |
| C-H | [CH2]N(C)CNC(=O)c1cccc(SC)c1 + hydrogen atom ([H]) | 91.8 |
| C-N | CSc1cccc(C([NH])=O)c1 + [CH2]N(C)C | 88.3 |
| C-S | C[S] + CN(C)CNC(=O)c1c[c]ccc1 | 86.2 |
| C-N | C[N]CNC(=O)c1cccc(SC)c1 + methyl radical ([CH3]) | 78.8 |
| C-N | [CH2]NC(=O)c1cccc(SC)c1 + C[N]C | 74.7 |
| C-S | methyl radical ([CH3]) + CN(C)CNC(=O)c1cccc([S])c1 | 67.3 |